Proton affinities of OCCCCCCCl, calculated (isolated molecules, 298.15 K, ±0.5 kcal/mol)

ion formed	atom	proton affinity (kcal/mol)
[OH2+]CCCCCCCl	O	198.5